Computed torsional energies of C1=C[C@@H](C2CC2)CC1 (gas phase, the rest relaxed at each angle, atoms numbered as in the SMILES, hydrogens last, from a machine-learned potential, ±0.4 kJ/mol)

| C2-C3-C4-C5 angle (degrees) | energy (kJ/mol) |
| --- | --- |
| -150 | 0.0 |
| -120 | 10.6 |
| -90 | 17.3 |
| -60 | 6.6 |
| -30 | 0.9 |
| 0 | 8.6 |
| 30 | 16.1 |
| 60 | 10.5 |
| 90 | 4.2 |
| 120 | 13.4 |
| 150 | 16.3 |
| 180 | 3.9 |